Conformers, computed (isolated molecules, atoms numbered as in the SMILES, hydrogens last, machine-learned potential, ±0.4 kJ/mol):

**C1CC[C@H]2NCC[C@]23NC[C@H]3C1**

conformer: shape, energy above the lowest (kJ/mol)
1: differs in other angles, 0.0
2: differs in other angles, 3.8
3: differs in other angles, 10.2
4: differs in other angles, 25.1

**C1CC[C@H]2NCC[C@@]23NC[C@@H]3C1**

1: differs in other angles, 0.0
2: differs in other angles, 8.3
3: differs in other angles, 15.6
4: differs in other angles, 21.9

**C1CC[C@H]2NCC[C@@H]2CNC1**

1: differs in other angles, 0.0
2: differs in other angles, 4.9
3: differs in other angles, 6.7
4: differs in other angles, 12.2

**C1CC[C@H]2NCC[C@H]2NC1**

1: differs in other angles, 0.0
2: differs in other angles, 4.2
3: differs in other angles, 4.8
4: differs in other angles, 17.7
5: differs in other angles, 19.0

**C1CC[C@H]2NCC[C@@H]2NC1**

1: differs in other angles, 0.0
2: differs in other angles, 1.4
3: differs in other angles, 21.0

**C1CC[C@H]2NCC[C@H]3CCCC[C@]32CC1**

1: C3 on C4 equatorial; C9 on C8 equatorial; C12 on C13 axial; C14 on C13 equatorial; C7 on C8 axial; C14 on C13 axial; C4 on C13 equatorial, 0.0
2: C3 on C4 equatorial; C9 on C8 equatorial; C12 on C13 axial; C14 on C13 equatorial; C7 on C8 axial; C14 on C13 axial; C4 on C13 equatorial, 3.7
3: differs in other angles, 17.4
4: differs in other angles, 21.2